# Conformers (computed, isolated molecules, atoms numbered as in the SMILES, hydrogens last, machine-learned potential, ±0.1 kcal/mol)

## C#CCC1=C[C@@H]1CC#N

conformer: shape, ΔE (kcal/mol)
1: C2-C3-C4-C5 2°; C5-C6-C7-C8 -143°, 0.00
2: C2-C3-C4-C5 125°; C5-C6-C7-C8 85°, 0.32
3: C2-C3-C4-C5 2°; C5-C6-C7-C8 86°, 0.57
4: C2-C3-C4-C5 -127°; C5-C6-C7-C8 86°, 0.90
5: C2-C3-C4-C5 -121°; C5-C6-C7-C8 -144°, 0.94

## C#CCC1=C[C@@H]1CC=C

1: C2-C3-C4-C5 -1°; C5-C6-C7-C8 -146°; C6-C7-C8-C9 117°, 0.00
2: C2-C3-C4-C5 122°; C5-C6-C7-C8 -150°; C6-C7-C8-C9 -116°, 0.05
3: C2-C3-C4-C5 1°; C5-C6-C7-C8 -149°; C6-C7-C8-C9 -116°, 0.12
4: C2-C3-C4-C5 1°; C5-C6-C7-C8 86°; C6-C7-C8-C9 118°, 0.16
5: C2-C3-C4-C5 -4°; C5-C6-C7-C8 -31°; C6-C7-C8-C9 -116°, 0.17

## C#CCC1=C[C@@H]1CN

1: C2-C3-C4-C5 123°; C5-C6-C7-N8 -33°; C6-C7-N8-H16 -58°, 0.00
2: C2-C3-C4-C5 4°; C5-C6-C7-N8 -29°; C6-C7-N8-H16 56°, 0.74
3: C2-C3-C4-C5 0°; C5-C6-C7-N8 85°; C6-C7-N8-H16 60°, 0.82
4: C2-C3-C4-C5 0°; C5-C6-C7-N8 -138°; C6-C7-N8-H16 -58°, 0.84
5: C2-C3-C4-C5 0°; C5-C6-C7-N8 -151°; C6-C7-N8-H16 -61°, 0.95

## C#CCC1=C[C@@H]1OC(C)=O

1: C2-C3-C4-C5 1°; C5-C6-O7-C8 -131°; C6-O7-C8-C9 -178°, 0.00
2: C2-C3-C4-C5 -1°; C5-C6-O7-C8 91°; C6-O7-C8-C9 -179°, 1.09
3: C2-C3-C4-C5 -112°; C5-C6-O7-C8 -126°; C6-O7-C8-C9 -178°, 1.29
4: C2-C3-C4-C5 111°; C5-C6-O7-C8 -150°; C6-O7-C8-C9 178°, 1.59
5: C2-C3-C4-C5 -127°; C5-C6-O7-C8 90°; C6-O7-C8-C9 -180°, 1.64

## C#CCC1=C[C@@H]1c1ccc(C)cc1

1: C2-C3-C4-C5 -4°; C5-C6-C7-C8 -25°, 0.00
2: C2-C3-C4-C5 -125°; C5-C6-C7-C8 160°, 0.67
3: C2-C3-C4-C5 125°; C5-C6-C7-C8 151°, 0.92

## C#CCC1=C[C@@H]1c1ccc(F)cc1

1: C2-C3-C4-C5 -3°; C5-C6-C7-C8 153°, 0.00
2: C2-C3-C4-C5 -127°; C5-C6-C7-C8 -23°, 0.65
3: C2-C3-C4-C5 124°; C5-C6-C7-C8 154°, 0.73